Calculated bond dissociation enthalpies (isolated molecules, 298.15 K, ±0.5 kcal/mol):

CC1CCC(O)CC1

bond: radicals formed; bond dissociation enthalpy (kcal/mol)
- O-H: CC1CCC([O])CC1 + [H] (hydrogen atom); 105.6
- C-H: [CH2]C1CCC(O)CC1 + [H] (hydrogen atom); 101.8
- C-H: CC1C[CH]C(O)CC1 + [H] (hydrogen atom); 99.7
- C-H: CC1[CH]CC(O)CC1 + [H] (hydrogen atom); 99.2
- C-H: C[C]1CCC(O)CC1 + [H] (hydrogen atom); 97.4
- C-O: CC1CC[CH]CC1 + [OH] (hydroxyl radical); 96.0
- C-H: CC1CC[C](O)CC1 + [H] (hydrogen atom); 94.2
- C-C: [CH3] (methyl radical) + OC1CC[CH]CC1; 89.4

CCC1CCC(C#N)CC1

- C-C: CCC1CC[CH]CC1 + [C]#N; 120.9
- C-H: [CH2]CC1CCC(C#N)CC1 + [H] (hydrogen atom); 101.4
- C-H: CCC1C[CH]C(C#N)CC1 + [H] (hydrogen atom); 100.2
- C-H: CCC1[CH]CC(C#N)CC1 + [H] (hydrogen atom); 99.3
- C-H: C[CH]C1CCC(C#N)CC1 + [H] (hydrogen atom); 98.8
- C-H: CC[C]1CCC(C#N)CC1 + [H] (hydrogen atom); 97.4
- C-H: CCC1CC[C](C#N)CC1 + [H] (hydrogen atom); 90.6
- C-C: [CH3] (methyl radical) + [CH2]C1CCC(C#N)CC1; 89.4
- C-C: [CH2]C (ethyl radical) + N#CC1CC[CH]CC1; 88.0

CCC1CCC(C(F)(F)F)CC1

- C-F: CCC1CCC([C](F)F)CC1 + [F] (fluorine atom); 127.9
- C-H: [CH2]CC1CCC(C(F)(F)F)CC1 + [H] (hydrogen atom); 101.5
- C-C: CCC1CC[CH]CC1 + F[C](F)F; 101.3
- C-H: CCC1C[CH]C(C(F)(F)F)CC1 + [H] (hydrogen atom); 99.9
- C-H: CCC1CC[C](C(F)(F)F)CC1 + [H] (hydrogen atom); 99.7
- C-H: CCC1[CH]CC(C(F)(F)F)CC1 + [H] (hydrogen atom); 99.4
- C-H: C[CH]C1CCC(C(F)(F)F)CC1 + [H] (hydrogen atom); 98.7
- C-H: CC[C]1CCC(C(F)(F)F)CC1 + [H] (hydrogen atom); 97.6
- C-C: [CH3] (methyl radical) + [CH2]C1CCC(C(F)(F)F)CC1; 89.3
- C-C: [CH2]C (ethyl radical) + FC(F)(F)C1CC[CH]CC1; 88.1

CCC1CCC(C(N)=O)CC1

- N-H: CCC1CCC(C([NH])=O)CC1 + [H] (hydrogen atom); 112.0
- C-H: [CH2]CC1CCC(C(N)=O)CC1 + [H] (hydrogen atom); 100.9
- C-H: CCC1C[CH]C(C(N)=O)CC1 + [H] (hydrogen atom); 100.0
- C-H: CCC1[CH]CC(C(N)=O)CC1 + [H] (hydrogen atom); 98.9
- C-H: C[CH]C1CCC(C(N)=O)CC1 + [H] (hydrogen atom); 98.6
- C-N: CCC1CCC([C]=O)CC1 + [NH2] (amino radical); 98.2
- C-H: CC[C]1CCC(C(N)=O)CC1 + [H] (hydrogen atom); 97.6
- C-H: CCC1CC[C](C(N)=O)CC1 + [H] (hydrogen atom); 92.6
- C-C: [CH3] (methyl radical) + [CH2]C1CCC(C(N)=O)CC1; 89.1
- C-C: [CH2]C (ethyl radical) + NC(=O)C1CC[CH]CC1; 88.0
- C-C: CCC1CC[CH]CC1 + N[C]=O; 86.5

CCC1CCC(C)CC1

- C-H: [CH2]C1CCC(CC)CC1 + [H] (hydrogen atom); 101.7
- C-H: [CH2]CC1CCC(C)CC1 + [H] (hydrogen atom); 101.3
- C-H: CCC1C[CH]C(C)CC1 + [H] (hydrogen atom); 99.2
- C-H: CCC1[CH]CC(C)CC1 + [H] (hydrogen atom); 99.1
- C-H: C[CH]C1CCC(C)CC1 + [H] (hydrogen atom); 98.6
- C-H: CC[C]1CCC(C)CC1 + [H] (hydrogen atom); 97.4
- C-H: CCC1CC[C](C)CC1 + [H] (hydrogen atom); 97.3
- C-C: CCC1CC[CH]CC1 + [CH3] (methyl radical); 89.4
- C-C: [CH3] (methyl radical) + [CH2]C1CCC(C)CC1; 89.1
- C-C: [CH2]C (ethyl radical) + CC1CC[CH]CC1; 87.8

CCC1CCC(CC)CC1

- C-H: [CH2]CC1CCC(CC)CC1 + [H] (hydrogen atom); 100.8
- C-H: CCC1[CH]CC(CC)CC1 + [H] (hydrogen atom); 98.9
- C-H: C[CH]C1CCC(CC)CC1 + [H] (hydrogen atom); 98.6
- C-H: CC[C]1CCC(CC)CC1 + [H] (hydrogen atom); 97.4
- C-C: [CH3] (methyl radical) + [CH2]C1CCC(CC)CC1; 89.1
- C-C: [CH2]C (ethyl radical) + CCC1CC[CH]CC1; 87.8